Computed conformers (gas phase, atoms numbered as in the SMILES, hydrogens last, ±0.1 kcal/mol):

**COC(=O)[C@H](O)/C=C/C(=O)[SiH3]**

| conformer | shape | relative energy (kcal/mol) |
| --- | --- | --- |
| 1 | C1-O2-C3-O4 1°; O2-C3-C5-O6 -176°; C3-C5-O6-H16 -4°; C3-C5-C7-C8 117°; C7-C8-C9-O10 178°; hydrogen bond O6-H···O4 2.04 Å | 0.00 |
| 2 | C1-O2-C3-O4 1°; O2-C3-C5-O6 -174°; C3-C5-O6-H16 -3°; C3-C5-C7-C8 -108°; C7-C8-C9-O10 -178°; hydrogen bond O6-H···O4 2.03 Å | 1.02 |
| 3 | C1-O2-C3-O4 1°; O2-C3-C5-O6 -176°; C3-C5-O6-H16 -2°; C3-C5-C7-C8 119°; C7-C8-C9-O10 1°; hydrogen bond O6-H···O4 2.04 Å | 1.13 |
| 4 | C1-O2-C3-O4 2°; O2-C3-C5-O6 -159°; C3-C5-O6-H16 -27°; C3-C5-C7-C8 -8°; C7-C8-C9-O10 179°; hydrogen bond O6-H···O4 2.15 Å | 1.95 |
| 5 | C1-O2-C3-O4 1°; O2-C3-C5-O6 -172°; C3-C5-O6-H16 -7°; C3-C5-C7-C8 -113°; C7-C8-C9-O10 -8°; hydrogen bond O6-H···O4 2.04 Å | 2.92 |

**COC(=O)[C@H](O)/C=C\C(=O)c1ccc(N)cc1**

| conformer | shape | relative energy (kcal/mol) |
| --- | --- | --- |
| 1 | C1-O2-C3-O4 2°; O2-C3-C5-O6 -174°; C3-C5-O6-H22 -4°; C3-C5-C7-C8 -79°; C7-C8-C9-O10 -49°; hydrogen bond O6-H···O4 2.04 Å | 0.00 |
| 2 | C1-O2-C3-O4 0°; O2-C3-C5-O6 -179°; C3-C5-O6-H22 2°; C3-C5-C7-C8 -86°; C7-C8-C9-O10 -22°; hydrogen bond O6-H···O4 2.02 Å | 0.05 |
| 3 | C1-O2-C3-O4 -1°; O2-C3-C5-O6 178°; C3-C5-O6-H22 4°; C3-C5-C7-C8 -91°; C7-C8-C9-O10 -8°; hydrogen bond O6-H···O4 2.02 Å | 0.08 |
| 4 | C1-O2-C3-O4 -1°; O2-C3-C5-O6 -46°; C3-C5-O6-H22 168°; C3-C5-C7-C8 -164°; C7-C8-C9-O10 -25°; hydrogen bond O6-H···O10 1.94 Å | 0.12 |
| 5 | C1-O2-C3-O4 1°; O2-C3-C5-O6 -173°; C3-C5-O6-H22 -4°; C3-C5-C7-C8 -112°; C7-C8-C9-O10 125°; hydrogen bond O6-H···O4 2.05 Å | 0.51 |

**COC(=O)[C@H](O)/C=C\C(=O)c1ccncc1**

| conformer | shape | relative energy (kcal/mol) |
| --- | --- | --- |
| 1 | C1-O2-C3-O4 -2°; O2-C3-C5-O6 175°; C3-C5-O6-H21 6°; C3-C5-C7-C8 -102°; C7-C8-C9-O10 19°; hydrogen bond O6-H···O4 2.02 Å | 0.00 |
| 2 | C1-O2-C3-O4 -1°; O2-C3-C5-O6 175°; C3-C5-O6-H21 6°; C3-C5-C7-C8 -104°; C7-C8-C9-O10 21°; hydrogen bond O6-H···O4 2.02 Å | 0.00 |
| 3 | C1-O2-C3-O4 -1°; O2-C3-C5-O6 176°; C3-C5-O6-H21 6°; C3-C5-C7-C8 -92°; C7-C8-C9-O10 -1°; hydrogen bond O6-H···O4 2.02 Å | 0.23 |
| 4 | C1-O2-C3-O4 -1°; O2-C3-C5-O6 -179°; C3-C5-O6-H21 1°; C3-C5-C7-C8 -84°; C7-C8-C9-O10 -27°; hydrogen bond O6-H···O4 2.03 Å | 0.30 |
| 5 | C1-O2-C3-O4 -1°; O2-C3-C5-O6 178°; C3-C5-O6-H21 4°; C3-C5-C7-C8 -95°; C7-C8-C9-O10 5°; hydrogen bond O6-H···O4 2.01 Å | 0.34 |